Calculated positions (Å), relaxed molecules. Atoms in the order of the SMILES, hydrogens last

## C#CC[C@@H](O)/C=C\c1cccs1

atom  x (Å)   y (Å)   z (Å)
C1    -4.173  0.587   1.256
C2    -3.333  -0.221  0.947
C3    -2.276  -1.143  0.537
C4    -1.057  -0.389  -0.006
O5    -1.419  0.370   -1.156
C6    -0.407  0.445   1.058
C7    0.899   0.748   1.110
C8    1.912   0.377   0.131
C9    1.803   0.165   -1.223
C10   3.042   -0.169  -1.829
C11   4.075   -0.202  -0.935
S12   3.548   0.178   0.645
H13   -4.929  1.276   1.541
H14   -2.653  -1.800  -0.245
H15   -1.974  -1.763  1.383
H16   -0.340  -1.123  -0.374
H17   -2.067  1.025   -0.878
H18   -1.051  0.819   1.845
H19   1.252   1.318   1.962
H20   0.875   0.294   -1.759
H21   3.163   -0.367  -2.883
H22   5.111   -0.427  -1.122

Bonds of each atom but hydrogen, with their lengths:
C1: C2 1.206, H13 1.062
C2: C1 1.206, C3 1.461
C3: C2 1.461, C4 1.533, H14 1.089, H15 1.091
C4: C3 1.533, O5 1.425, C6 1.500, H16 1.090
O5: C4 1.425, H17 0.962
C6: C4 1.500, C7 1.342, H18 1.084
C7: C6 1.342, C8 1.457, H19 1.084
C8: C7 1.457, C9 1.375, S12 1.726
C9: C8 1.375, C10 1.419, H20 1.079
C10: C9 1.419, C11 1.367, H21 1.079
C11: C10 1.367, S12 1.708, H22 1.077
S12: C8 1.726, C11 1.708

## C/C=C(/O)CSC

atom  x (Å)   y (Å)   z (Å)
C1    0.638   1.167   -1.893
C2    -0.384  1.321   -0.812
C3    -0.298  0.876   0.445
O4    -1.307  1.168   1.323
C5    0.832   0.088   1.033
S6    0.243   -1.375  1.931
C7    -0.569  -2.234  0.572
H8    0.212   0.658   -2.758
H9    0.986   2.142   -2.236
H10   1.510   0.602   -1.573
H11   -1.282  1.875   -1.055
H12   -1.274  0.505   2.026
H13   1.550   -0.215  0.278
H14   1.351   0.681   1.788
H15   -1.347  -1.613  0.135
H16   0.157   -2.512  -0.190
H17   -1.015  -3.135  0.987

Bonds of each atom but hydrogen, with their lengths:
C1: C2 1.496, H8 1.090, H9 1.091, H10 1.087
C2: C1 1.496, C3 1.336, H11 1.083
C3: C2 1.336, O4 1.369, C5 1.498
O4: C3 1.369, H12 0.967
C5: C3 1.498, S6 1.815, H13 1.085, H14 1.091
S6: C5 1.815, C7 1.801
C7: S6 1.801, H15 1.087, H16 1.089, H17 1.088

## O=C[C@@H](/C=C\[C@@H]1CO1)OC(F)(F)F

atom  x (Å)   y (Å)   z (Å)
O1    0.073   -1.591  1.918
C2    -0.843  -1.384  1.170
C3    -0.720  -0.573  -0.116
C4    0.631   -0.663  -0.749
C5    1.670   0.139   -0.515
C6    1.728   1.295   0.402
C7    1.855   1.117   1.855
O8    0.618   1.536   1.269
O9    -1.724  -1.128  -0.989
C10   -2.360  -0.250  -1.777
F11   -1.529  0.409   -2.588
F12   -3.230  -0.913  -2.515
F13   -3.023  0.676   -1.075
H14   -1.863  -1.752  1.369
H15   -0.979  0.451   0.147
H16   0.752   -1.495  -1.432
H17   2.595   -0.062  -1.043
H18   2.152   2.200   -0.020
H19   2.357   1.879   2.435
H20   1.839   0.111   2.252

Bonds of each atom but hydrogen, with their lengths:
O1: C2 1.201
C2: O1 1.201, C3 1.525, H14 1.102
C3: C2 1.525, C4 1.495, O9 1.442, H15 1.088
C4: C3 1.495, C5 1.333, H16 1.083
C5: C4 1.333, C6 1.477, H17 1.084
C6: C5 1.477, C7 1.469, O8 1.429, H18 1.085
C7: C6 1.469, O8 1.431, H19 1.081, H20 1.082
O8: C6 1.429, C7 1.431
O9: C3 1.442, C10 1.340
C10: O9 1.340, F11 1.335, F12 1.320, F13 1.338
F11: C10 1.335
F12: C10 1.320
F13: C10 1.338